Calculated heats of reaction (gas phase, 298.15 K, ±3 kJ/mol)

| reaction | ΔH (kJ/mol) | Gibbs energy of reaction (kJ/mol) |
| --- | --- | --- |
| c1nnc2c(n1)NC1CCC21 + chlorine (ClCl) ⇌ ClC12CCC1Nc1ncnnc12 + hydrogen chloride (Cl) | -125 | -122 |
| c1nnc2c(n1)NC1CCC21 + nitric acid (O[N+](=O)[O-]) ⇌ O=[N+]([O-])c1nnc2c(n1)NC1CCC21 + water (O) | -98 | -94 |
| N#Cc1ccc(COCCCl)cc1 + water (O) ⇌ N#Cc1ccc(COCCO)cc1 + hydrogen chloride (Cl) | 19 | 20 |
| N#Cc1ccc(COCCCl)cc1 + chlorine (ClCl) ⇌ N#Cc1ccc(COCCCl)cc1Cl + hydrogen chloride (Cl) | -115 | -111 |
| CC(=O)NC1CCN(C)C(=O)C1 + methane (C) ⇌ ethane (CC) + CN1CCC(NC=O)CC1=O | 38 | 37 |
| CC(=O)NC1CCN(C)C(=O)C1 + water (O) ⇌ acetic acid (CC(=O)O) + CN1CCC(N)CC1=O | 23 | 19 |